# Calculated bond dissociation enthalpies (isolated molecules, 298.15 K, ±3 kJ/mol)

## C=Cc1cccc(S(=O)(=O)NCCC)c1

| bond | radicals formed | bond dissociation enthalpy (kJ/mol) |
| --- | --- | --- |
| C-C | [CH]=C (vinyl radical) + CCCNS(=O)(=O)c1c[c]ccc1 | 487 |
| C-S | C=Cc1c[c]ccc1 + CCCN[S](=O)=O | 356 |
| N-S | C=Cc1cccc([S](=O)=O)c1 + CCC[NH] | 311 |
| C-N | C=Cc1cccc(S([NH])(=O)=O)c1 + [CH2]CC | 386 |
| C-C | [CH2]NS(=O)(=O)c1cccc(C=C)c1 + [CH2]C (ethyl radical) | 355 |
| C-C | [CH2]CNS(=O)(=O)c1cccc(C=C)c1 + [CH3] (methyl radical) | 377 |
| C-H | [CH]=Cc1cccc(S(=O)(=O)NCCC)c1 + [H] (hydrogen atom) | 465 |
| C-H | C=[C]c1cccc(S(=O)(=O)NCCC)c1 + [H] (hydrogen atom) | 433 |
| C-H | C=Cc1[c]ccc(S(=O)(=O)NCCC)c1 + [H] (hydrogen atom) | 471 |
| C-H | C=Cc1c[c]cc(S(=O)(=O)NCCC)c1 + [H] (hydrogen atom) | 473 |
| C-H | C=Cc1cc[c]c(S(=O)(=O)NCCC)c1 + [H] (hydrogen atom) | 480 |
| N-H | C=Cc1cccc(S(=O)(=O)[N]CCC)c1 + [H] (hydrogen atom) | 428 |
| C-H | C=Cc1cccc(S(=O)(=O)N[CH]CC)c1 + [H] (hydrogen atom) | 397 |
| C-H | C=Cc1cccc(S(=O)(=O)NC[CH]C)c1 + [H] (hydrogen atom) | 415 |
| C-H | [CH2]CCNS(=O)(=O)c1cccc(C=C)c1 + [H] (hydrogen atom) | 425 |
| C-H | C=Cc1[c]c(S(=O)(=O)NCCC)ccc1 + [H] (hydrogen atom) | 475 |

## C=Cc1cccc(S(=O)(=O)NCCO)c1

| bond | radicals formed | bond dissociation enthalpy (kJ/mol) |
| --- | --- | --- |
| C-C | [CH]=C (vinyl radical) + O=S(=O)(NCCO)c1c[c]ccc1 | 488 |
| C-S | C=Cc1c[c]ccc1 + O=[S](=O)NCCO | 357 |
| N-S | C=Cc1cccc([S](=O)=O)c1 + [NH]CCO | 311 |
| C-N | C=Cc1cccc(S([NH])(=O)=O)c1 + [CH2]CO | 393 |
| C-C | [CH2]NS(=O)(=O)c1cccc(C=C)c1 + [CH2]O | 351 |
| C-O | [CH2]CNS(=O)(=O)c1cccc(C=C)c1 + [OH] (hydroxyl radical) | 403 |
| C-H | [CH]=Cc1cccc(S(=O)(=O)NCCO)c1 + [H] (hydrogen atom) | 465 |
| C-H | C=[C]c1cccc(S(=O)(=O)NCCO)c1 + [H] (hydrogen atom) | 433 |
| C-H | C=Cc1[c]ccc(S(=O)(=O)NCCO)c1 + [H] (hydrogen atom) | 474 |
| C-H | C=Cc1c[c]cc(S(=O)(=O)NCCO)c1 + [H] (hydrogen atom) | 474 |
| C-H | C=Cc1cc[c]c(S(=O)(=O)NCCO)c1 + [H] (hydrogen atom) | 481 |
| N-H | C=Cc1cccc(S(=O)(=O)[N]CCO)c1 + [H] (hydrogen atom) | 425 |
| C-H | C=Cc1cccc(S(=O)(=O)N[CH]CO)c1 + [H] (hydrogen atom) | 396 |
| C-H | C=Cc1cccc(S(=O)(=O)NC[CH]O)c1 + [H] (hydrogen atom) | 402 |
| O-H | C=Cc1cccc(S(=O)(=O)NCC[O])c1 + [H] (hydrogen atom) | 445 |
| C-H | C=Cc1[c]c(S(=O)(=O)NCCO)ccc1 + [H] (hydrogen atom) | 477 |

## C=Cc1cccc(S(=O)(=O)NCF)c1

| bond | radicals formed | bond dissociation enthalpy (kJ/mol) |
| --- | --- | --- |
| C-C | [CH]=C (vinyl radical) + O=S(=O)(NCF)c1c[c]ccc1 | 487 |
| C-S | C=Cc1c[c]ccc1 + O=[S](=O)NCF | 359 |
| N-S | C=Cc1cccc([S](=O)=O)c1 + [NH]CF | 309 |
| C-N | C=Cc1cccc(S([NH])(=O)=O)c1 + [CH2]F | 408 |
| C-F | [CH2]NS(=O)(=O)c1cccc(C=C)c1 + [F] (fluorine atom) | 467 |
| C-H | [CH]=Cc1cccc(S(=O)(=O)NCF)c1 + [H] (hydrogen atom) | 465 |
| C-H | C=[C]c1cccc(S(=O)(=O)NCF)c1 + [H] (hydrogen atom) | 434 |
| C-H | C=Cc1[c]ccc(S(=O)(=O)NCF)c1 + [H] (hydrogen atom) | 474 |
| C-H | C=Cc1c[c]cc(S(=O)(=O)NCF)c1 + [H] (hydrogen atom) | 474 |
| C-H | C=Cc1cc[c]c(S(=O)(=O)NCF)c1 + [H] (hydrogen atom) | 480 |
| N-H | C=Cc1cccc(S(=O)(=O)[N]CF)c1 + [H] (hydrogen atom) | 440 |
| C-H | C=Cc1cccc(S(=O)(=O)N[CH]F)c1 + [H] (hydrogen atom) | 418 |
| C-H | C=Cc1[c]c(S(=O)(=O)NCF)ccc1 + [H] (hydrogen atom) | 476 |

## C=Cc1cccc(S(=O)(=O)NCN(C)C)c1

| bond | radicals formed | bond dissociation enthalpy (kJ/mol) |
| --- | --- | --- |
| C-C | [CH]=C (vinyl radical) + CN(C)CNS(=O)(=O)c1c[c]ccc1 | 487 |
| C-S | C=Cc1c[c]ccc1 + CN(C)CN[S](=O)=O | 356 |
| N-S | C=Cc1cccc([S](=O)=O)c1 + CN(C)C[NH] | 313 |
| C-N | C=Cc1cccc(S([NH])(=O)=O)c1 + [CH2]N(C)C | 362 |
| C-N | [CH2]NS(=O)(=O)c1cccc(C=C)c1 + C[N]C | 325 |
| C-N | C=Cc1cccc(S(=O)(=O)NC[N]C)c1 + [CH3] (methyl radical) | 337 |
| C-H | [CH]=Cc1cccc(S(=O)(=O)NCN(C)C)c1 + [H] (hydrogen atom) | 465 |
| C-H | C=[C]c1cccc(S(=O)(=O)NCN(C)C)c1 + [H] (hydrogen atom) | 434 |
| C-H | C=Cc1[c]ccc(S(=O)(=O)NCN(C)C)c1 + [H] (hydrogen atom) | 474 |
| C-H | C=Cc1c[c]cc(S(=O)(=O)NCN(C)C)c1 + [H] (hydrogen atom) | 473 |
| C-H | C=Cc1cc[c]c(S(=O)(=O)NCN(C)C)c1 + [H] (hydrogen atom) | 479 |
| N-H | C=Cc1cccc(S(=O)(=O)[N]CN(C)C)c1 + [H] (hydrogen atom) | 424 |
| C-H | C=Cc1cccc(S(=O)(=O)N[CH]N(C)C)c1 + [H] (hydrogen atom) | 382 |
| C-H | [CH2]N(C)CNS(=O)(=O)c1cccc(C=C)c1 + [H] (hydrogen atom) | 388 |
| C-H | C=Cc1[c]c(S(=O)(=O)NCN(C)C)ccc1 + [H] (hydrogen atom) | 475 |

## C=Cc1cccc(S(=O)(=O)NCNC(C)=O)c1

| bond | radicals formed | bond dissociation enthalpy (kJ/mol) |
| --- | --- | --- |
| C-C | [CH]=C (vinyl radical) + CC(=O)NCNS(=O)(=O)c1c[c]ccc1 | 489 |
| C-S | C=Cc1c[c]ccc1 + CC(=O)NCN[S](=O)=O | 363 |
| N-S | C=Cc1cccc([S](=O)=O)c1 + CC(=O)NC[NH] | 326 |
| C-N | C=Cc1cccc(S([NH])(=O)=O)c1 + [CH2]NC(C)=O | 381 |
| C-N | [CH2]NS(=O)(=O)c1cccc(C=C)c1 + CC([NH])=O | 404 |
| C-N | C=Cc1cccc(S(=O)(=O)NC[NH])c1 + C[C]=O (acetyl radical) | 423 |
| C-C | C=Cc1cccc(S(=O)(=O)NCN[C]=O)c1 + [CH3] (methyl radical) | 382 |
| C-H | [CH]=Cc1cccc(S(=O)(=O)NCNC(C)=O)c1 + [H] (hydrogen atom) | 470 |
| C-H | C=[C]c1cccc(S(=O)(=O)NCNC(C)=O)c1 + [H] (hydrogen atom) | 434 |
| C-H | C=Cc1[c]ccc(S(=O)(=O)NCNC(C)=O)c1 + [H] (hydrogen atom) | 471 |
| C-H | C=Cc1c[c]cc(S(=O)(=O)NCNC(C)=O)c1 + [H] (hydrogen atom) | 473 |
| C-H | C=Cc1cc[c]c(S(=O)(=O)NCNC(C)=O)c1 + [H] (hydrogen atom) | 480 |
| N-H | C=Cc1cccc(S(=O)(=O)[N]CNC(C)=O)c1 + [H] (hydrogen atom) | 447 |
| C-H | C=Cc1cccc(S(=O)(=O)N[CH]NC(C)=O)c1 + [H] (hydrogen atom) | 398 |
| N-H | C=Cc1cccc(S(=O)(=O)NC[N]C(C)=O)c1 + [H] (hydrogen atom) | 456 |
| C-H | [CH2]C(=O)NCNS(=O)(=O)c1cccc(C=C)c1 + [H] (hydrogen atom) | 413 |
| C-H | C=Cc1[c]c(S(=O)(=O)NCNC(C)=O)ccc1 + [H] (hydrogen atom) | 476 |

## C=Cc1cccc(S(=O)(=O)NCOC(C)=O)c1

| bond | radicals formed | bond dissociation enthalpy (kJ/mol) |
| --- | --- | --- |
| C-C | [CH]=C (vinyl radical) + CC(=O)OCNS(=O)(=O)c1c[c]ccc1 | 488 |
| C-S | C=Cc1c[c]ccc1 + CC(=O)OCN[S](=O)=O | 365 |
| N-S | C=Cc1cccc([S](=O)=O)c1 + CC(=O)OC[NH] | 327 |
| C-N | C=Cc1cccc(S([NH])(=O)=O)c1 + [CH2]OC(C)=O | 406 |
| C-O | [CH2]NS(=O)(=O)c1cccc(C=C)c1 + CC([O])=O | 376 |
| C-O | C=Cc1cccc(S(=O)(=O)NC[O])c1 + C[C]=O (acetyl radical) | 430 |
| C-C | C=Cc1cccc(S(=O)(=O)NCO[C]=O)c1 + [CH3] (methyl radical) | 404 |
| C-H | [CH]=Cc1cccc(S(=O)(=O)NCOC(C)=O)c1 + [H] (hydrogen atom) | 465 |
| C-H | C=[C]c1cccc(S(=O)(=O)NCOC(C)=O)c1 + [H] (hydrogen atom) | 434 |
| C-H | C=Cc1[c]ccc(S(=O)(=O)NCOC(C)=O)c1 + [H] (hydrogen atom) | 471 |
| C-H | C=Cc1c[c]cc(S(=O)(=O)NCOC(C)=O)c1 + [H] (hydrogen atom) | 472 |
| C-H | C=Cc1cc[c]c(S(=O)(=O)NCOC(C)=O)c1 + [H] (hydrogen atom) | 480 |
| N-H | C=Cc1cccc(S(=O)(=O)[N]COC(C)=O)c1 + [H] (hydrogen atom) | 450 |
| C-H | C=Cc1cccc(S(=O)(=O)N[CH]OC(C)=O)c1 + [H] (hydrogen atom) | 419 |
| C-H | [CH2]C(=O)OCNS(=O)(=O)c1cccc(C=C)c1 + [H] (hydrogen atom) | 426 |
| C-H | C=Cc1[c]c(S(=O)(=O)NCOC(C)=O)ccc1 + [H] (hydrogen atom) | 479 |